## Computed geometry and vibrations (isolated molecules, Å, at the energy minimum)

### C(=N\c1cccnc1)/N1CC[C@@H]2SCC[C@H]21, C12H15N3S

31
C(=N\c1cccnc1)/N1CC[C@@H]2SCC[C@H]21 C12H15N3S
H 0.0070 -1.5541 2.4762
C 0.8857 -1.9656 -2.4905
N 1.5609 -2.8212 -3.2593
S -1.8476 1.2218 4.0220
C 2.1088 -0.0821 -3.2994
C -0.6228 0.4513 1.8484
C -1.1069 -0.4766 4.0030
H 0.5729 -1.0178 -0.0041
H -1.7830 -1.1690 4.4962
C -1.5728 2.5528 1.4086
C 0.1630 -0.0986 -0.4299
C -1.1216 1.9448 0.0585
N -0.6297 0.6008 0.4082
H -1.9453 1.8562 -0.6488
N 0.4008 0.2882 -1.6310
H -0.3323 2.5194 -0.4260
H 0.2718 0.9216 2.2815
H 0.0846 -2.3862 -1.8933
C -0.8438 -0.8765 2.5361
H -1.7147 -1.3712 2.1049
H -2.7125 0.7977 1.8331
H 2.3008 0.9815 -3.3123
C 2.8135 -0.9615 -4.1051
H 3.5839 -0.6055 -4.7739
C 1.1300 -0.5880 -2.4449
H -0.7708 3.1374 1.8591
C 2.5147 -2.3191 -4.0452
H 3.0524 -3.0299 -4.6587
H -2.4472 3.1883 1.2957
C -1.8205 1.2952 2.2224
H -0.1792 -0.4342 4.5686

Frequencies (harmonic, cm-1): 30, 40, 54, 105, 114, 151, 165, 216, 230, 286, 321, 359, 396, 420, 455, 474, 522, 544, 560, 598, 630, 673, 723, 732, 814, 822, 825, 846, 881, 923, 929, 954, 956, 973, 984, 994, 996, 1002, 1038, 1053, 1060, 1103, 1125, 1137, 1143, 1199, 1207, 1212, 1226, 1245, 1255, 1262, 1273, 1292, 1296, 1311, 1349, 1354, 1361, 1366, 1378, 1419, 1446, 1452, 1494, 1506, 1510, 1519, 1528, 1610, 1630, 1687, 2964, 3035, 3057, 3058, 3063, 3069, 3080, 3099, 3110, 3135, 3138, 3155, 3177, 3193, 3208
Zero-point energy: 678 kJ/mol
Entropy at 298.15 K (vibrations below 60 cm^-1 counted as 60): 493.9 J/(mol K)
Rotational constants (GHz): 1.451, 0.189, 0.173

### CN(CO)C(=O)CC1CC1, C7H13NO2

23
CN(CO)C(=O)CC1CC1 C7H13NO2
C -1.5951 -1.7572 1.0376
H 1.3930 1.5812 -2.4018
H -0.3313 1.2705 -2.1397
H -0.2314 -3.5072 0.9022
C 0.6996 2.7494 -0.0305
O 0.5728 0.8668 1.7750
C 0.7795 -1.0146 0.3254
C 0.7317 0.4670 0.6257
H -1.2794 -1.5295 2.0447
O -0.6071 3.0665 0.3704
H -2.6296 -1.5402 0.8223
H 1.5139 -1.2477 -0.4462
H 1.1017 -1.4900 1.2505
H -0.9774 -1.1954 -0.9997
C -0.9639 -2.9375 0.3497
H 1.4125 2.9643 0.7635
H 0.8482 -0.0351 -1.9701
H -0.7287 2.6116 1.2113
N 0.8521 1.3553 -0.4019
H -1.5722 -3.5149 -0.3291
C -0.5864 -1.5405 -0.0519
H 0.9210 3.3551 -0.9048
C 0.6766 1.0220 -1.8024

Frequencies (harmonic, cm-1): 46, 71, 76, 92, 142, 177, 188, 286, 335, 368, 408, 446, 522, 568, 640, 714, 776, 786, 820, 853, 916, 963, 991, 1010, 1021, 1053, 1078, 1082, 1107, 1138, 1154, 1182, 1202, 1225, 1238, 1267, 1302, 1342, 1410, 1420, 1440, 1447, 1476, 1485, 1496, 1502, 1511, 1520, 1540, 1701, 3035, 3057, 3076, 3102, 3113, 3140, 3146, 3152, 3163, 3170, 3233, 3246, 3780
Zero-point energy: 526 kJ/mol
Entropy at 298.15 K (vibrations below 60 cm^-1 counted as 60): 433.8 J/(mol K)
Rotational constants (GHz): 2.384, 0.790, 0.724

### CS(=O)(=O)c1cc(C2CC2)cc(C=O)n1, C10H11NO3S

26
CS(=O)(=O)c1cc(C2CC2)cc(C=O)n1 C10H11NO3S
C 0.9337 0.3200 -1.8204
H -3.9038 1.6658 0.9414
C 1.7674 -3.3566 0.2632
C -1.9176 2.3516 1.6496
H -0.4731 1.8846 -2.1702
C 1.5643 0.4289 -3.1657
C 0.8945 -0.7233 0.1803
H -2.7863 0.3223 1.4556
H -2.2611 3.3603 1.8156
O 1.2003 1.2152 -4.0066
H -0.5537 -0.1567 1.6326
H -2.1412 2.5893 -0.5406
H 2.3971 -0.2718 -3.3317
H -1.1463 2.0120 2.3248
C -0.1666 0.0357 0.6420
C -0.6978 1.0213 -0.1975
C -2.8912 1.3472 1.1320
H 0.7722 -3.6750 -0.0334
O 0.6796 -2.1732 2.3188
C -0.1206 1.1520 -1.4572
H 2.2419 -4.1096 0.8885
C -1.8185 1.8872 0.2141
O 2.9529 -1.4756 1.6035
H 2.3853 -3.1162 -0.5959
N 1.4550 -0.6130 -1.0201
S 1.6338 -1.9226 1.2772

Frequencies (harmonic, cm-1): 30, 57, 77, 105, 119, 137, 161, 199, 217, 224, 282, 293, 304, 343, 369, 393, 473, 515, 543, 556, 571, 632, 704, 744, 772, 792, 836, 862, 891, 900, 938, 949, 976, 984, 991, 1008, 1021, 1056, 1083, 1085, 1132, 1142, 1185, 1208, 1210, 1229, 1278, 1320, 1348, 1374, 1377, 1413, 1454, 1458, 1465, 1478, 1479, 1519, 1591, 1645, 1765, 2984, 3065, 3149, 3152, 3170, 3183, 3187, 3201, 3206, 3238, 3250
Zero-point energy: 521 kJ/mol
Entropy at 298.15 K (vibrations below 60 cm^-1 counted as 60): 500.8 J/(mol K)
Rotational constants (GHz): 0.601, 0.448, 0.277

### NCSC[SiH3], C2H9NSSi

14
NCSC[SiH3] C2H9NSSi
S 0.0058 -0.9124 0.8084
N 2.2723 0.7278 0.9093
H -3.0162 0.6384 0.5084
H 2.2393 -1.2850 1.4132
H 1.9295 1.3620 0.2010
H -2.9278 -1.4163 -0.7432
H 2.1243 -0.9382 -0.3117
H -0.2657 1.0668 -0.5376
H -0.1710 -0.3968 -1.5346
C 1.8025 -0.6134 0.6763
H -2.9020 0.6968 -1.8948
C -0.5811 0.0236 -0.6136
Si -2.4557 -0.0213 -0.6846
H 1.9457 1.0680 1.8036

Frequencies (harmonic, cm-1): 37, 93, 141, 148, 225, 325, 391, 529, 561, 675, 738, 799, 834, 853, 858, 943, 963, 967, 1091, 1117, 1135, 1170, 1311, 1387, 1439, 1472, 1668, 2252, 2265, 2269, 3022, 3063, 3080, 3124, 3511, 3600
Zero-point energy: 287 kJ/mol
Entropy at 298.15 K (vibrations below 60 cm^-1 counted as 60): 369.8 J/(mol K)
Rotational constants (GHz): 7.791, 1.332, 1.219